## Conformers, computed (isolated molecules, atoms numbered as in the SMILES, hydrogens last, ±0.1 kcal/mol)

### Clc1ccc(/C=C\CBr)cc1

conformer	shape	ΔE (kcal/mol)
1	C4-C5-C6-C7 142°; C6-C7-C8-Br9 105°	0.00
2	C4-C5-C6-C7 44°; C6-C7-C8-Br9 123°	1.27

### Clc1ccc(/C=C/CCc2ccccc2)cc1

conformer	shape	ΔE (kcal/mol)
1	C4-C5-C6-C7 163°; C6-C7-C8-C9 102°; C7-C8-C9-C10 -66°; C8-C9-C10-C11 -80°	0.00
2	C4-C5-C6-C7 -18°; C6-C7-C8-C9 102°; C7-C8-C9-C10 -63°; C8-C9-C10-C11 -81°	0.02
3	C4-C5-C6-C7 3°; C6-C7-C8-C9 111°; C7-C8-C9-C10 59°; C8-C9-C10-C11 84°	0.03
4	C4-C5-C6-C7 -171°; C6-C7-C8-C9 107°; C7-C8-C9-C10 -66°; C8-C9-C10-C11 98°	0.13
5	C4-C5-C6-C7 165°; C6-C7-C8-C9 -118°; C7-C8-C9-C10 -178°; C8-C9-C10-C11 -85°	0.42

### Clc1ccc(C/C=C/C2CC2)cc1

conformer	shape	ΔE (kcal/mol)
1	C4-C5-C6-C7 -126°; C5-C6-C7-C8 -120°; C7-C8-C9-C10 143°	0.00
2	C4-C5-C6-C7 102°; C5-C6-C7-C8 115°; C7-C8-C9-C10 -148°	0.20

### Clc1ccc(C/C=C\C2CC2)cc1

conformer	shape	ΔE (kcal/mol)
1	C4-C5-C6-C7 -128°; C5-C6-C7-C8 -106°; C7-C8-C9-C10 146°	0.00
2	C4-C5-C6-C7 109°; C5-C6-C7-C8 112°; C7-C8-C9-C10 59°	2.06
3	C4-C5-C6-C7 102°; C5-C6-C7-C8 119°; C7-C8-C9-C10 59°	2.07
4	C4-C5-C6-C7 67°; C5-C6-C7-C8 120°; C7-C8-C9-C10 -132°	2.16
5	C4-C5-C6-C7 -145°; C5-C6-C7-C8 106°; C7-C8-C9-C10 -118°	2.50

### Clc1ccc(C/C=C/c2ccccc2)cc1

conformer	shape	ΔE (kcal/mol)
1	C4-C5-C6-C7 52°; C5-C6-C7-C8 -117°; C7-C8-C9-C10 177°	0.00
2	C4-C5-C6-C7 -88°; C5-C6-C7-C8 2°; C7-C8-C9-C10 16°	0.05
3	C4-C5-C6-C7 52°; C5-C6-C7-C8 -119°; C7-C8-C9-C10 14°	0.05
4	C4-C5-C6-C7 97°; C5-C6-C7-C8 -2°; C7-C8-C9-C10 177°	0.06

### Clc1ccc(C/C=C\c2ccco2)cc1

conformer	shape	ΔE (kcal/mol)
1	C4-C5-C6-C7 111°; C5-C6-C7-C8 106°; C7-C8-C9-C10 175°	0.00
2	C4-C5-C6-C7 102°; C5-C6-C7-C8 105°; C7-C8-C9-C10 177°	0.03
3	C4-C5-C6-C7 54°; C5-C6-C7-C8 -103°; C7-C8-C9-C10 -178°	0.05
4	C4-C5-C6-C7 60°; C5-C6-C7-C8 -107°; C7-C8-C9-C10 -171°	0.05